Reaction enthalpies from bond strengths (calculated, gas phase, 298.15 K, bond dissociation enthalpies in kcal/mol, machine-learned potential, ±0.6 kcal/mol)

C#CCOc1cccc(NC(C)=O)c1 + Br → CBr + C#CCOc1cccc(NC=O)c1: ΔH 11.0 kcal/mol
  broken: C-C in C#CCOc1cccc(NC(C)=O)c1 87.8, Br-H in Br 87.2
  formed: C-Br in CBr 70.2, C-H in C#CCOc1cccc(NC=O)c1 93.8

CP(C)Cc1cccc(S)c1 + [H][H] → Sc1ccccc1 + CP(C)C: ΔH -6.7 kcal/mol
  broken: C-C in CP(C)Cc1cccc(S)c1 99.2, H-H in [H][H] 104.1
  formed: C-H in Sc1ccccc1 112.6, C-H in CP(C)C 97.4